# Conformers (computed, isolated molecules, atoms numbered as in the SMILES, hydrogens last, ±0.1 kcal/mol)

## CN(C)/N=C\C=C/c1ccco1

| conformer | shape | ΔE (kcal/mol) |
| --- | --- | --- |
| 1 | C1-N2-N4-C5 -164°; N4-C5-C6-C7 -169°; C6-C7-C8-C9 -178° | 0.00 |
| 2 | C1-N2-N4-C5 -167°; N4-C5-C6-C7 -163°; C6-C7-C8-C9 20° | 0.27 |

## CN(C)/N=C\C=C\c1ccco1

| conformer | shape | ΔE (kcal/mol) |
| --- | --- | --- |
| 1 | C1-N2-N4-C5 80°; N4-C5-C6-C7 -175°; C6-C7-C8-C9 178° | 0.00 |
| 2 | C1-N2-N4-C5 -81°; N4-C5-C6-C7 174°; C6-C7-C8-C9 0° | 1.01 |

## CN[C@H]1NCC[C@H]2CN(CN)C[C@@H]21

| conformer | shape | ΔE (kcal/mol) |
| --- | --- | --- |
| 1 | C1-N2-C3-N4 72°; C8-N9-C10-N11 170°; N9-C10-N11-H29 67°; N2 on C3 equatorial; C8 on C7 equatorial; C12 on C13 equatorial | 0.00 |
| 2 | C1-N2-C3-N4 72°; C8-N9-C10-N11 65°; N9-C10-N11-H29 -176°; N2 on C3 equatorial; C8 on C7 equatorial; C12 on C13 equatorial | 0.35 |
| 3 | C1-N2-C3-N4 58°; C8-N9-C10-N11 171°; N9-C10-N11-H29 67°; N2 on C3 equatorial; C8 on C7 equatorial; C12 on C13 equatorial | 0.46 |
| 4 | C1-N2-C3-N4 73°; C8-N9-C10-N11 174°; N9-C10-N11-H29 -67°; N2 on C3 equatorial; C8 on C7 equatorial; C12 on C13 equatorial | 0.56 |
| 5 | C1-N2-C3-N4 -74°; C8-N9-C10-N11 171°; N9-C10-N11-H29 -51°; N2 on C3 equatorial; C8 on C7 equatorial; C12 on C13 equatorial | 0.65 |

## CN[C@H]1NCC[C@@H]2CN(CN)C[C@H]21

| conformer | shape | ΔE (kcal/mol) |
| --- | --- | --- |
| 1 | C1-N2-C3-N4 70°; C8-N9-C10-N11 65°; N9-C10-N11-H29 -67°; N2 on C3 axial; C8 on C7 equatorial; C12 on C13 equatorial | 0.00 |
| 2 | C1-N2-C3-N4 57°; C8-N9-C10-N11 -171°; N9-C10-N11-H29 50°; N2 on C3 axial; C8 on C7 equatorial; C12 on C13 equatorial | 0.35 |
| 3 | C1-N2-C3-N4 70°; C8-N9-C10-N11 62°; N9-C10-N11-H29 -174°; N2 on C3 axial; C8 on C7 equatorial; C12 on C13 equatorial | 0.87 |
| 4 | C1-N2-C3-N4 143°; C8-N9-C10-N11 65°; N9-C10-N11-H29 59°; N2 on C3 axial; C8 on C7 equatorial; C12 on C13 equatorial | 1.39 |
| 5 | C1-N2-C3-N4 144°; C8-N9-C10-N11 -65°; N9-C10-N11-H29 -65°; N2 on C3 axial; C8 on C7 equatorial; C12 on C13 equatorial | 1.73 |

## CN[C@H]1NCC[C@@H]2CN(CN)C[C@@H]21

| conformer | shape | ΔE (kcal/mol) |
| --- | --- | --- |
| 1 | C1-N2-C3-N4 73°; C8-N9-C10-N11 -67°; N9-C10-N11-H29 -51°; N2 on C3 equatorial; C8 on C7 axial; C12 on C13 equatorial | 0.00 |
| 2 | C1-N2-C3-N4 74°; C8-N9-C10-N11 64°; N9-C10-N11-H29 -61°; N2 on C3 equatorial; C8 on C7 axial; C12 on C13 equatorial | 0.56 |
| 3 | C1-N2-C3-N4 61°; C8-N9-C10-N11 61°; N9-C10-N11-H29 87°; N2 on C3 equatorial; C8 on C7 axial; C12 on C13 equatorial | 1.34 |
| 4 | C1-N2-C3-N4 -55°; C8-N9-C10-N11 -172°; N9-C10-N11-H29 -67°; N2 on C3 equatorial; C8 on C7 axial; C12 on C13 equatorial | 1.66 |
| 5 | C1-N2-C3-N4 59°; C8-N9-C10-N11 173°; N9-C10-N11-H29 67° | 2.14 |

## C[Si](C)(C)c1cc(O[C@H]2C[C@H](C(F)(F)F)[C@H](Cl)CCO2)nnn1

| conformer | shape | ΔE (kcal/mol) |
| --- | --- | --- |
| 1 | C1-Si2-C5-C6 -3°; C6-C7-O8-C9 175°; C7-O8-C9-C10 166°; C10-C11-C12-F13 55° | 0.00 |
| 2 | C1-Si2-C5-C6 -119°; C6-C7-O8-C9 176°; C7-O8-C9-C10 83°; C10-C11-C12-F13 -54° | 2.50 |
| 3 | C1-Si2-C5-C6 3°; C6-C7-O8-C9 177°; C7-O8-C9-C10 83°; C10-C11-C12-F13 -54° | 2.52 |
| 4 | C1-Si2-C5-C6 122°; C6-C7-O8-C9 179°; C7-O8-C9-C10 79°; C10-C11-C12-F13 175° | 2.83 |
| 5 | C1-Si2-C5-C6 123°; C6-C7-O8-C9 173°; C7-O8-C9-C10 168°; C10-C11-C12-F13 -60° | 4.32 |